Conformers of CP(C)c1oncc1CN1CC[C@@H](O)C1, computed (isolated molecules, atoms numbered as in the SMILES, hydrogens last, from a machine-learned potential, ±0.1 kcal/mol)

conformer: shape | energy above the lowest (kcal/mol)
1: C1-P2-C4-O5 22°; C7-C8-C9-N10 129°; C8-C9-N10-C11 -70°; C12-C13-O14-H30 72° | 0.00
2: C1-P2-C4-O5 48°; C7-C8-C9-N10 70°; C8-C9-N10-C11 -175°; C12-C13-O14-H30 67° | 0.12
3: C1-P2-C4-O5 55°; C7-C8-C9-N10 55°; C8-C9-N10-C11 -174°; C12-C13-O14-H30 66° | 0.20
4: C1-P2-C4-O5 48°; C7-C8-C9-N10 82°; C8-C9-N10-C11 63°; C12-C13-O14-H30 66° | 0.68
5: C1-P2-C4-O5 82°; C7-C8-C9-N10 -118°; C8-C9-N10-C11 -174°; C12-C13-O14-H30 -61° | 1.67